# Bond lengths and angles of CC(C)[C@H]1CCC[C@H]2CCCC[C@@H]21, calculated (gas phase, atoms numbered as in the SMILES, hydrogens last)

bond	length (Å)
C1-C2	1.526
C2-C3	1.526
C2-C4	1.541
C4-C5	1.530
C5-C6	1.523
C6-C7	1.520
C7-C8	1.523
C8-C9	1.525
C9-C10	1.522
C10-C11	1.522
C11-C12	1.525
C12-C13	1.529
C13-C4	1.539
C13-C8	1.536

angle	value (degrees)
C1-C2-C3	110.2
C1-C2-C4	111.9
C3-C2-C4	113.4
C2-C4-C5	112.9
C2-C4-C13	113.6
C5-C4-C13	110.1
C4-C5-C6	111.7
C5-C6-C7	110.7
C6-C7-C8	111.5
C7-C8-C9	111.0
C7-C8-C13	111.2
C9-C8-C13	111.4
C8-C9-C10	111.9
C9-C10-C11	110.2